Reaction enthalpies from bond strengths (calculated, gas phase, 298.15 K, bond dissociation enthalpies in kJ/mol, ±3 kJ/mol)

CC(=O)Oc1cc([N+](=O)[O-])ccc1[N+](=O)[O-] + O -> CO + O=COc1cc([N+](=O)[O-])ccc1[N+](=O)[O-]: ΔH 100.5 kJ/mol
  broken: C-C in CC(=O)Oc1cc([N+](=O)[O-])ccc1[N+](=O)[O-] 411.0, O-H in O 496.4
  formed: C-O in CO 384.1, C-H in O=COc1cc([N+](=O)[O-])ccc1[N+](=O)[O-] 422.8